Computed bond dissociation enthalpy by substituent (isolated molecules, 298.15 K, from a machine-learned potential, ±0.02 eV)

substituent	molecule	product	bond dissociation enthalpy (eV)
2-hydroxyethyl	OCCc1ccc(C2CC2)[nH]1	OCCC1=CC=C(C2CC2)[N]1 + [H]	3.633
cyano	N#Cc1ccc(C2CC2)[nH]1	N#CC1=CC=C(C2CC2)[N]1 + [H]	3.874
carbamoyl	NC(=O)c1ccc(C2CC2)[nH]1	NC(=O)C1=CC=C(C2CC2)[N]1 + [H]	3.838
tert-butyl	CC(C)(C)c1ccc(C2CC2)[nH]1	CC(C)(C)C1=CC=C(C2CC2)[N]1 + [H]	3.696
H	c1c[nH]c(C2CC2)c1	C1=C[N]C(C2CC2)=C1 + [H]	3.823